Calculated enthalpies of homolysis (gas phase, 298.15 K, machine-learned potential, ±0.6 kcal/mol)

C=CC(OC(C)=N)C(C)(C)C

bond	radicals formed	enthalpy of homolysis (kcal/mol)
C-C	vinyl radical, [CH]=C + CC(=N)O[CH]C(C)(C)C	97.9
C-O	C=C[CH]C(C)(C)C + CC(=N)[O]	65.5
C-O	C=CC([O])C(C)(C)C + C[C]=N	97.5
C-C	C=CC(O[C]=N)C(C)(C)C + methyl radical, [CH3]	93.6
C-C	C=C[CH]OC(C)=N + tert-butyl radical, C[C](C)C	70.2
C-C	C=CC(OC(C)=N)[C](C)C + methyl radical, [CH3]	86.4
C-H	[CH]=CC(OC(C)=N)C(C)(C)C + hydrogen atom, [H]	110.7
C-H	C=[C]C(OC(C)=N)C(C)(C)C + hydrogen atom, [H]	107.8
C-H	C=C[C](OC(C)=N)C(C)(C)C + hydrogen atom, [H]	85.5
C-H	[CH2]C(=N)OC(C=C)C(C)(C)C + hydrogen atom, [H]	95.7
N-H	C=CC(OC(C)=[N])C(C)(C)C + hydrogen atom, [H]	97.1
C-H	[CH2]C(C)(C)C(C=C)OC(C)=N + hydrogen atom, [H]	101.5

C=Cc1ccnc2nccc([Si](C)(C)C[Si](C)(C)C)c12

bond	radicals formed	enthalpy of homolysis (kcal/mol)
C-C	vinyl radical, [CH]=C + C[Si](C)(C)C[Si](C)(C)c1ccnc2ncc[c]c12	106.3
C-Si	C=Cc1ccnc2ncc[c]c12 + C[Si](C)C[Si](C)(C)C	95.9
C-Si	C=Cc1ccnc2nccc([Si](C)C[Si](C)(C)C)c12 + methyl radical, [CH3]	86.8
C-Si	C=Cc1ccnc2nccc([Si](C)C)c12 + [CH2][Si](C)(C)C	89.5
C-Si	[CH2][Si](C)(C)c1ccnc2nccc(C=C)c12 + C[Si](C)C	94.1
C-Si	C=Cc1ccnc2nccc([Si](C)(C)C[Si](C)C)c12 + methyl radical, [CH3]	92.4
C-H	[CH]=Cc1ccnc2nccc([Si](C)(C)C[Si](C)(C)C)c12 + hydrogen atom, [H]	112.1
C-H	C=[C]c1ccnc2nccc([Si](C)(C)C[Si](C)(C)C)c12 + hydrogen atom, [H]	98.7
C-H	C=Cc1[c]cnc2nccc([Si](C)(C)C[Si](C)(C)C)c12 + hydrogen atom, [H]	113.0
C-H	C=Cc1c[c]nc2nccc([Si](C)(C)C[Si](C)(C)C)c12 + hydrogen atom, [H]	105.7
C-H	C=Cc1ccnc2n[c]cc([Si](C)(C)C[Si](C)(C)C)c12 + hydrogen atom, [H]	105.3
C-H	C=Cc1ccnc2nc[c]c([Si](C)(C)C[Si](C)(C)C)c12 + hydrogen atom, [H]	109.7
C-H	[CH2][Si](C)(C[Si](C)(C)C)c1ccnc2nccc(C=C)c12 + hydrogen atom, [H]	99.7
C-H	C=Cc1ccnc2nccc([Si](C)(C)[CH][Si](C)(C)C)c12 + hydrogen atom, [H]	97.0
C-H	[CH2][Si](C)(C)C[Si](C)(C)c1ccnc2nccc(C=C)c12 + hydrogen atom, [H]	100.8

COC(C)=NCCl

bond	radicals formed	enthalpy of homolysis (kcal/mol)
C-O	methyl radical, [CH3] + CC([O])=NCCl	75.1
C-O	methoxy radical, C[O] + C[C]=NCCl	98.5
C-C	CO[C]=NCCl + methyl radical, [CH3]	96.6
C-N	COC(C)=[N] + [CH2]Cl	79.2
C-Cl	[CH2]N=C(C)OC + chlorine atom, [Cl]	74.1
C-H	[CH2]OC(C)=NCCl + hydrogen atom, [H]	99.6
C-H	[CH2]C(=NCCl)OC + hydrogen atom, [H]	96.1
C-H	COC(C)=N[CH]Cl + hydrogen atom, [H]	87.7

Cc1ccc(-c2cccc(CCF)c2)cc1

bond	radicals formed	enthalpy of homolysis (kcal/mol)
C-C	methyl radical, [CH3] + FCCc1cccc(-c2cc[c]cc2)c1	103.6
C-C	Cc1cc[c]cc1 + FCCc1c[c]ccc1	118.5
C-C	Cc1ccc(-c2c[c]ccc2)cc1 + [CH2]CF	103.7
C-C	[CH2]c1cccc(-c2ccc(C)cc2)c1 + [CH2]F	80.1
C-F	[CH2]Cc1cccc(-c2ccc(C)cc2)c1 + fluorine atom, [F]	113.5
C-H	[CH2]c1ccc(-c2cccc(CCF)c2)cc1 + hydrogen atom, [H]	88.9
C-H	Cc1[c]cc(-c2cccc(CCF)c2)cc1 + hydrogen atom, [H]	112.5
C-H	Cc1c[c]c(-c2cccc(CCF)c2)cc1 + hydrogen atom, [H]	112.3
C-H	Cc1ccc(-c2[c]ccc(CCF)c2)cc1 + hydrogen atom, [H]	112.8
C-H	Cc1ccc(-c2c[c]cc(CCF)c2)cc1 + hydrogen atom, [H]	112.6
C-H	Cc1ccc(-c2cc[c]c(CCF)c2)cc1 + hydrogen atom, [H]	113.0
C-H	Cc1ccc(-c2cccc([CH]CF)c2)cc1 + hydrogen atom, [H]	89.6
C-H	Cc1ccc(-c2cccc(C[CH]F)c2)cc1 + hydrogen atom, [H]	99.9
C-H	Cc1ccc(-c2[c]c(CCF)ccc2)cc1 + hydrogen atom, [H]	112.5

O=C(O)CCC(Cl)CCc1ccccc1

bond	radicals formed	enthalpy of homolysis (kcal/mol)
C-O	O=[C]CCC(Cl)CCc1ccccc1 + hydroxyl radical, [OH]	110.1
C-C	O=[C]O + [CH2]CC(Cl)CCc1ccccc1	93.6
C-C	[CH2]C(=O)O + [CH2]C(Cl)CCc1ccccc1	86.4
C-C	[CH2]CC(=O)O + Cl[CH]CCc1ccccc1	89.3
C-Cl	O=C(O)CC[CH]CCc1ccccc1 + chlorine atom, [Cl]	86.3
C-C	O=C(O)CC[CH]Cl + [CH2]Cc1ccccc1	89.9
C-C	[CH2]C(Cl)CCC(=O)O + benzyl radical, [CH2]c1ccccc1	77.9
C-C	[CH2]CC(Cl)CCC(=O)O + phenyl radical, [c]1ccccc1	103.2
O-H	[O]C(=O)CCC(Cl)CCc1ccccc1 + hydrogen atom, [H]	110.0
C-H	O=C(O)[CH]CC(Cl)CCc1ccccc1 + hydrogen atom, [H]	94.7
C-H	O=C(O)C[CH]C(Cl)CCc1ccccc1 + hydrogen atom, [H]	100.0
C-H	O=C(O)CC[C](Cl)CCc1ccccc1 + hydrogen atom, [H]	96.5
C-H	O=C(O)CCC(Cl)[CH]Cc1ccccc1 + hydrogen atom, [H]	100.2
C-H	O=C(O)CCC(Cl)C[CH]c1ccccc1 + hydrogen atom, [H]	90.2
C-H	O=C(O)CCC(Cl)CCc1[c]cccc1 + hydrogen atom, [H]	112.7
C-H	O=C(O)CCC(Cl)CCc1c[c]ccc1 + hydrogen atom, [H]	113.7
C-H	O=C(O)CCC(Cl)CCc1cc[c]cc1 + hydrogen atom, [H]	113.9

Nc1ccc2cc(Cc3ccccc3)oc2c1

bond	radicals formed	enthalpy of homolysis (kcal/mol)
C-N	amino radical, [NH2] + [c]1ccc2cc(Cc3ccccc3)oc2c1	103.4
C-C	Nc1ccc2c[c]oc2c1 + benzyl radical, [CH2]c1ccccc1	100.6
C-C	[CH2]c1cc2ccc(N)cc2o1 + phenyl radical, [c]1ccccc1	86.3
N-H	[NH]c1ccc2cc(Cc3ccccc3)oc2c1 + hydrogen atom, [H]	88.1
C-H	Nc1[c]cc2cc(Cc3ccccc3)oc2c1 + hydrogen atom, [H]	113.7
C-H	Nc1c[c]c2cc(Cc3ccccc3)oc2c1 + hydrogen atom, [H]	113.2
C-H	Nc1ccc2[c]c(Cc3ccccc3)oc2c1 + hydrogen atom, [H]	120.4
C-H	Nc1ccc2cc([CH]c3ccccc3)oc2c1 + hydrogen atom, [H]	79.0
C-H	Nc1ccc2cc(Cc3[c]cccc3)oc2c1 + hydrogen atom, [H]	112.9
C-H	Nc1ccc2cc(Cc3c[c]ccc3)oc2c1 + hydrogen atom, [H]	112.6
C-H	Nc1ccc2cc(Cc3cc[c]cc3)oc2c1 + hydrogen atom, [H]	112.9
C-H	Nc1[c]c2oc(Cc3ccccc3)cc2cc1 + hydrogen atom, [H]	115.6

O=C(CC(F)(F)F)NCCl

bond	radicals formed	enthalpy of homolysis (kcal/mol)
C-C	O=[C]NCCl + [CH2]C(F)(F)F	88.9
C-C	[CH2]C(=O)NCCl + F[C](F)F	96.0
C-F	O=C(C[C](F)F)NCCl + fluorine atom, [F]	126.7
C-N	O=[C]CC(F)(F)F + [NH]CCl	97.1
C-N	[NH]C(=O)CC(F)(F)F + [CH2]Cl	95.9
C-Cl	[CH2]NC(=O)CC(F)(F)F + chlorine atom, [Cl]	77.9
C-H	O=C([CH]C(F)(F)F)NCCl + hydrogen atom, [H]	100.2
N-H	O=C(CC(F)(F)F)[N]CCl + hydrogen atom, [H]	111.3
C-H	O=C(CC(F)(F)F)N[CH]Cl + hydrogen atom, [H]	95.1

O=C(O)OCB(O)O

bond	radicals formed	enthalpy of homolysis (kcal/mol)
C-O	O=[C]OCB(O)O + hydroxyl radical, [OH]	113.0
C-O	O=[C]O + [O]CB(O)O	99.2
C-O	[O]C(=O)O + [CH2]B(O)O	84.9
C-B	[CH2]OC(=O)O + O[B]O	103.4
B-O	O=C(O)OC[B]O + hydroxyl radical, [OH]	151.1
O-H	[O]C(=O)OCB(O)O + hydrogen atom, [H]	110.2
C-H	O=C(O)O[CH]B(O)O + hydrogen atom, [H]	92.5
O-H	[O]B(O)COC(=O)O + hydrogen atom, [H]	117.4